Enthalpies of isomers (computed, gas phase, 298.15 K)

C4H8N2O (±1.4 kJ/mol)

isomer                 enthalpy above the lowest of these (kJ/mol)
CC(=O)[C@@H]1C[N@@]1N  173
NCC1=NOCC1             147
CC(=O)NN1CC1           145
CO[C@@H]1CCN=N1        135
NC[C@@H]1N[C@H]1C=O    104
OC[C@@H]1CCN=N1        98
CC(=O)[C@@H]1N[C@H]1N  64
CC(=O)N[C@@H]1CN1      38
C[N@@]1C[C@@H]1C(N)=O  33
NC(=O)[C@@H]1CCN1      8
C[C@@H]1CN1C(N)=O      0
C[C@@H]1N[C@H]1C(N)=O  0

C9H9FS (±0.9 kJ/mol)

isomer              enthalpy above the lowest of these (kJ/mol)
FCc1cccc(/C=C\S)c1  3
FCc1cccc(/C=C/S)c1  0

C6H11NO (±0.8 kJ/mol)

isomer          enthalpy above the lowest of these (kJ/mol)
C=C/C(COC)=N/C  5
C=C/C(COC)=N\C  0

C10H19NOS (±2 kJ/mol)

isomer                                   enthalpy above the lowest of these (kJ/mol)
CO[C@@H]1CS[C@@H]2CN[C@@H](C)CC[C@H]12   49
CS[C@@H]1CCC[C@@H]2N[C@@H](CO)C[C@@H]21  0